# Vibrations (calculated, isolated molecules, harmonic)

## N#C[C@H](CC(F)F)c1ccc(F)cc1, C10H8F3N

Vibrational wavenumbers, cm⁻¹: 24, 48, 60, 83, 111, 159, 189, 230, 301, 338, 409, 420, 421, 433, 487, 539, 564, 588, 598, 644, 731, 790, 832, 841, 852, 891, 931, 960, 980, 1035, 1075, 1097, 1119, 1123, 1156, 1182, 1215, 1236, 1272, 1277, 1318, 1329, 1354, 1368, 1408, 1447, 1454, 1482, 1554, 1646, 1661, 2293, 3068, 3076, 3103, 3132, 3179, 3187, 3219, 3219
Zero-point energy: 423.1 kJ/mol
Entropy at 298.15 K (vibrations below 60 cm^-1 counted as 60): 471.2 J/(mol K)
Rotational constants (GHz): 1.388, 0.316, 0.285

## N#C[C@H](CC(N)=O)CC(=O)O, C6H8N2O3

Vibrational wavenumbers, cm⁻¹: 46, 83, 92, 133, 164, 190, 199, 266, 340, 388, 448, 468, 505, 535, 562, 632, 642, 722, 766, 839, 877, 882, 911, 939, 1002, 1042, 1098, 1130, 1165, 1235, 1274, 1307, 1323, 1357, 1387, 1436, 1448, 1495, 1504, 1640, 1734, 1829, 2290, 3071, 3079, 3087, 3135, 3148, 3426, 3596, 3732
Zero-point energy: 386.4 kJ/mol
Entropy at 298.15 K (vibrations below 60 cm^-1 counted as 60): 429.9 J/(mol K)
Rotational constants (GHz): 1.563, 0.899, 0.638

## N#C[C@H](CC(N)=O)c1ccc(N)cc1, C10H11N3O

Vibrational wavenumbers, cm⁻¹: 28, 39, 68, 92, 119, 131, 187, 240, 255, 286, 309, 371, 400, 416, 417, 419, 502, 531, 580, 586, 600, 625, 650, 687, 738, 768, 833, 843, 849, 885, 955, 962, 978, 1007, 1036, 1061, 1094, 1107, 1148, 1197, 1205, 1221, 1267, 1310, 1312, 1326, 1358, 1373, 1424, 1475, 1477, 1560, 1632, 1634, 1658, 1676, 1766, 2292, 3056, 3080, 3111, 3169, 3174, 3185, 3195, 3569, 3607, 3672, 3748
Zero-point energy: 523.6 kJ/mol
Entropy at 298.15 K (vibrations below 60 cm^-1 counted as 60): 484.0 J/(mol K)
Rotational constants (GHz): 0.912, 0.506, 0.374

## N#C[C@H](CC(N)=O)c1ccco1, C8H8N2O2

Vibrational wavenumbers, cm⁻¹: 28, 48, 57, 96, 115, 183, 220, 274, 302, 340, 422, 480, 522, 557, 595, 608, 657, 678, 752, 795, 833, 859, 884, 898, 900, 964, 1017, 1036, 1081, 1104, 1111, 1169, 1202, 1231, 1261, 1280, 1329, 1362, 1424, 1429, 1476, 1550, 1633, 1643, 1773, 2301, 3061, 3069, 3119, 3262, 3272, 3296, 3605, 3745
Zero-point energy: 400.2 kJ/mol
Entropy at 298.15 K (vibrations below 60 cm^-1 counted as 60): 447.5 J/(mol K)
Rotational constants (GHz): 1.817, 0.562, 0.474

## N#C[C@H](CC1CC1)[N+](=O)[O-], C6H8N2O2

Vibrational wavenumbers, cm⁻¹: 54, 65, 91, 124, 162, 248, 254, 359, 383, 432, 492, 585, 679, 751, 777, 819, 847, 872, 896, 951, 981, 1017, 1060, 1087, 1091, 1143, 1173, 1205, 1232, 1266, 1278, 1349, 1357, 1392, 1441, 1476, 1483, 1522, 1629, 2307, 3057, 3111, 3115, 3147, 3152, 3167, 3236, 3248
Zero-point energy: 368.2 kJ/mol
Entropy at 298.15 K (vibrations below 60 cm^-1 counted as 60): 410.9 J/(mol K)
Rotational constants (GHz): 1.743, 1.177, 0.891

## N#C[C@H](CC1CCC1)c1ccco1, C11H13NO

Vibrational wavenumbers, cm⁻¹: 37, 45, 67, 85, 104, 147, 179, 224, 304, 331, 401, 431, 468, 547, 609, 638, 676, 734, 754, 778, 792, 823, 881, 896, 899, 918, 926, 939, 965, 982, 990, 1026, 1033, 1083, 1102, 1123, 1149, 1184, 1202, 1214, 1238, 1256, 1262, 1267, 1270, 1282, 1296, 1305, 1343, 1357, 1409, 1425, 1482, 1489, 1493, 1518, 1550, 1645, 2292, 3042, 3043, 3051, 3058, 3066, 3071, 3097, 3109, 3119, 3135, 3258, 3270, 3295
Zero-point energy: 571.1 kJ/mol
Entropy at 298.15 K (vibrations below 60 cm^-1 counted as 60): 461.2 J/(mol K)
Rotational constants (GHz): 1.066, 0.573, 0.438